Distorted molecules, calculated positions (bohr) and forces (hartree/bohr, ±0.00018). Atoms in the order of the SMILES, hydrogens last

C=CNC(=O)NCCO:

Energy above the relaxed shape: 0.1944 hartree

atom x y z Fx Fy Fz
C1 3.311 -5.423 -3.777 -0.0575 0.0213 0.0011
C2 1.436 -3.576 -3.238 0.0661 -0.1088 -0.0851
N3 1.901 -1.920 -1.494 -0.1170 0.0881 0.0054
C4 0.265 0.182 -1.481 -0.0345 0.0478 0.0628
O5 -1.675 0.489 -2.767 0.0544 -0.0100 0.0224
N6 0.869 1.951 0.791 -0.1215 0.0346 -0.2294
C7 -0.836 3.928 1.335 -0.1933 -0.2363 -0.1258
C8 -3.323 2.766 3.146 0.2030 -0.0819 -0.0275
O9 -1.749 2.055 5.350 -0.0651 -0.0224 0.0085
H10 4.965 -5.734 -2.544 -0.0119 0.0027 -0.0111
H11 2.790 -6.744 -5.309 0.0124 0.0071 0.0135
H12 -0.139 -3.258 -4.558 0.0068 -0.0026 0.0167
H13 3.441 -1.650 -0.723 0.0868 0.0051 0.0395
H14 1.850 1.106 1.773 0.1189 -0.0919 0.1461
H15 -1.806 4.561 -0.341 0.0097 0.0061 -0.0080
H16 -0.004 5.017 2.206 0.1388 0.2130 0.1621
H17 -3.917 1.157 2.199 -0.0253 -0.0214 -0.0154
H18 -4.168 4.278 3.387 -0.1052 0.1318 0.0313
H19 -3.032 1.040 6.314 0.0344 0.0175 -0.0072

C#CCCC(=O)/C=C\S:

Energy above the relaxed shape: 0.0169 hartree

atom x y z Fx Fy Fz
C1 -0.618 1.389 -7.734 0.0352 -0.0642 0.1264
C2 -0.025 0.327 -5.659 -0.0380 0.0704 -0.1373
C3 0.578 -0.819 -3.380 0.0147 -0.0240 0.0665
C4 -0.397 0.660 -1.025 0.0076 0.0354 -0.0331
C5 0.268 -0.482 1.428 -0.0053 -0.0047 -0.0036
O6 1.410 -2.485 1.417 0.0056 -0.0076 0.0143
C7 -0.595 0.916 3.653 0.0046 -0.0028 -0.0103
C8 -0.283 0.189 6.042 0.0039 -0.0054 0.0179
S9 1.162 -2.464 7.276 -0.0019 0.0010 0.0021
H10 -1.016 2.298 -9.384 -0.0084 0.0170 -0.0326
H11 2.633 -1.080 -3.124 -0.0072 0.0022 -0.0044
H12 -0.200 -2.728 -3.237 -0.0001 0.0005 -0.0033
H13 -2.424 0.996 -1.186 -0.0022 -0.0033 0.0022
H14 0.413 2.637 -1.070 -0.0061 -0.0180 0.0003
H15 -1.521 2.694 3.325 -0.0028 0.0031 -0.0022
H16 -0.976 1.379 7.537 -0.0029 0.0045 0.0026
H17 1.703 -3.453 5.027 0.0032 -0.0041 -0.0057